**Calculated effects of one substituent (gas phase, 298.15 K, ±3 kJ/mol)**

**Bond dissociation enthalpy**

substituent	molecule	product	bond dissociation enthalpy (kJ/mol)
dimethylamino	CC(=O)OCOC(=O)c1cccc(N(C)C)c1	[CH2]OC(C)=O + CN(C)c1cccc(C([O])=O)c1	375
amino	CC(=O)OCOC(=O)c1cccc(N)c1	[CH2]OC(C)=O + Nc1cccc(C([O])=O)c1	376
tert-butyl	CC(=O)OCOC(=O)c1cccc(C(C)(C)C)c1	[CH2]OC(C)=O + CC(C)(C)c1cccc(C([O])=O)c1	376
aminomethyl	CC(=O)OCOC(=O)c1cccc(CN)c1	[CH2]OC(C)=O + NCc1cccc(C([O])=O)c1	376
methyl	CC(=O)OCOC(=O)c1cccc(C)c1	[CH2]OC(C)=O + Cc1cccc(C([O])=O)c1	376
ethyl	CCc1cccc(C(=O)OCOC(C)=O)c1	CCc1cccc(C([O])=O)c1 + [CH2]OC(C)=O	376
isopropyl	CC(=O)OCOC(=O)c1cccc(C(C)C)c1	[CH2]OC(C)=O + CC(C)c1cccc(C([O])=O)c1	377
methoxy	COc1cccc(C(=O)OCOC(C)=O)c1	COc1cccc(C([O])=O)c1 + [CH2]OC(C)=O	377
acetamido	CC(=O)Nc1cccc(C(=O)OCOC(C)=O)c1	CC(=O)Nc1cccc(C([O])=O)c1 + [CH2]OC(C)=O	378
hydroxy	CC(=O)OCOC(=O)c1cccc(O)c1	[CH2]OC(C)=O + [O]C(=O)c1cccc(O)c1	378
mercapto	CC(=O)OCOC(=O)c1cccc(S)c1	[CH2]OC(C)=O + [O]C(=O)c1cccc(S)c1	379
fluoro	CC(=O)OCOC(=O)c1cccc(F)c1	[CH2]OC(C)=O + [O]C(=O)c1cccc(F)c1	379
carboxy	CC(=O)OCOC(=O)c1cccc(C(=O)O)c1	[CH2]OC(C)=O + [O]C(=O)c1cccc(C(=O)O)c1	379
chloro	CC(=O)OCOC(=O)c1cccc(Cl)c1	[CH2]OC(C)=O + [O]C(=O)c1cccc(Cl)c1	379
acetyl	CC(=O)OCOC(=O)c1cccc(C(C)=O)c1	[CH2]OC(C)=O + CC(=O)c1cccc(C([O])=O)c1	379
formyl	CC(=O)OCOC(=O)c1cccc(C=O)c1	[CH2]OC(C)=O + [O]C(=O)c1cccc(C=O)c1	380
trifluoromethyl	CC(=O)OCOC(=O)c1cccc(C(F)(F)F)c1	[CH2]OC(C)=O + [O]C(=O)c1cccc(C(F)(F)F)c1	381
methylsulfonyl	CC(=O)OCOC(=O)c1cccc(S(C)(=O)=O)c1	[CH2]OC(C)=O + CS(=O)(=O)c1cccc(C([O])=O)c1	381
cyano	CC(=O)OCOC(=O)c1cccc(C#N)c1	[CH2]OC(C)=O + N#Cc1cccc(C([O])=O)c1	382
nitro	CC(=O)OCOC(=O)c1cccc([N+](=O)[O-])c1	[CH2]OC(C)=O + [O]C(=O)c1cccc([N+](=O)[O-])c1	382

**Deprotonation enthalpy**

substituent	molecule	product	deprotonation enthalpy (kJ/mol)
cyano	N#Cc1cccc(S(=O)(=O)NCCN)c1	N#Cc1cccc(S(=O)(=O)[N-]CCN)c1	1396
formyl	NCCNS(=O)(=O)c1cccc(C=O)c1	NCC[N-]S(=O)(=O)c1cccc(C=O)c1	1404
acetyl	CC(=O)c1cccc(S(=O)(=O)NCCN)c1	CC(=O)c1cccc(S(=O)(=O)[N-]CCN)c1	1406
carboxy	NCCNS(=O)(=O)c1cccc(C(=O)O)c1	NCC[N-]S(=O)(=O)c1cccc(C(=O)O)c1	1410
bromo	NCCNS(=O)(=O)c1cccc(Br)c1	NCC[N-]S(=O)(=O)c1cccc(Br)c1	1411
chloro	NCCNS(=O)(=O)c1cccc(Cl)c1	NCC[N-]S(=O)(=O)c1cccc(Cl)c1	1413
methoxycarbonyl	COC(=O)c1cccc(S(=O)(=O)NCCN)c1	COC(=O)c1cccc(S(=O)(=O)[N-]CCN)c1	1414
mercapto	NCCNS(=O)(=O)c1cccc(S)c1	NCC[N-]S(=O)(=O)c1cccc(S)c1	1416
methylthio	CSc1cccc(S(=O)(=O)NCCN)c1	CSc1cccc(S(=O)(=O)[N-]CCN)c1	1417
hydroxy	NCCNS(=O)(=O)c1cccc(O)c1	NCC[N-]S(=O)(=O)c1cccc(O)c1	1423
vinyl	C=Cc1cccc(S(=O)(=O)NCCN)c1	C=Cc1cccc(S(=O)(=O)[N-]CCN)c1	1424
methoxy	COc1cccc(S(=O)(=O)NCCN)c1	COc1cccc(S(=O)(=O)[N-]CCN)c1	1425
acetamido	CC(=O)Nc1cccc(S(=O)(=O)NCCN)c1	CC(=O)Nc1cccc(S(=O)(=O)[N-]CCN)c1	1428
H	NCCNS(=O)(=O)c1ccccc1	NCC[N-]S(=O)(=O)c1ccccc1	1429
isopropyl	CC(C)c1cccc(S(=O)(=O)NCCN)c1	CC(C)c1cccc(S(=O)(=O)[N-]CCN)c1	1429
ethyl	CCc1cccc(S(=O)(=O)NCCN)c1	CCc1cccc(S(=O)(=O)[N-]CCN)c1	1429
tert-butyl	CC(C)(C)c1cccc(S(=O)(=O)NCCN)c1	CC(C)(C)c1cccc(S(=O)(=O)[N-]CCN)c1	1429
methyl	Cc1cccc(S(=O)(=O)NCCN)c1	Cc1cccc(S(=O)(=O)[N-]CCN)c1	1431
dimethylamino	CN(C)c1cccc(S(=O)(=O)NCCN)c1	CN(C)c1cccc(S(=O)(=O)[N-]CCN)c1	1435
cyclopropyl	NCCNS(=O)(=O)c1cccc(C2CC2)c1	NCC[N-]S(=O)(=O)c1cccc(C2CC2)c1	1435

substituent	molecule	product	deprotonation enthalpy (kJ/mol)
nitro	C#CN1CCC([N+](=O)[O-])C1	C#CN1CC[C-]([N+](=O)[O-])C1	1453
formyl	C#CN1CCC(C=O)C1	C#CN1CC[C-](C=O)C1	1490
acetyl	C#CN1CCC(C(C)=O)C1	C#CN1CC[C-](C(C)=O)C1	1505
carboxy	C#CN1CCC(C(=O)O)C1	C#CN1CC[C-](C(=O)O)C1	1507
methylsulfonyl	C#CN1CCC(S(C)(=O)=O)C1	C#CN1CC[C-](S(C)(=O)=O)C1	1509
methoxycarbonyl	C#CN1CCC(C(=O)OC)C1	C#CN1CC[C-](C(=O)OC)C1	1520
cyano	C#CN1CCC(C#N)C1	C#CN1CC[C-](C#N)C1	1527
carbamoyl	C#CN1CCC(C(N)=O)C1	C#CN1CC[C-](C(N)=O)C1	1537